Computed conformers (gas phase, atoms numbered as in the SMILES, hydrogens last, ±0.4 kJ/mol)

C=C[C@@H](N/C=C/[C@H]1CO1)OC(C)=O:

conformer: shape | relative energy (kJ/mol)
- 1: C1-C2-C3-N4 -142°; C2-C3-N4-C5 66°; C3-N4-C5-C6 -8°; C5-C6-C7-C8 158°; C2-C3-O10-C11 168° | 0.0
- 2: C1-C2-C3-N4 -122°; C2-C3-N4-C5 -170°; C3-N4-C5-C6 13°; C5-C6-C7-C8 -69°; C2-C3-O10-C11 114° | 0.8
- 3: C1-C2-C3-N4 16°; C2-C3-N4-C5 -169°; C3-N4-C5-C6 -149°; C5-C6-C7-C8 156°; C2-C3-O10-C11 86° | 1.8
- 4: C1-C2-C3-N4 -124°; C2-C3-N4-C5 -168°; C3-N4-C5-C6 -151°; C5-C6-C7-C8 31°; C2-C3-O10-C11 144° | 6.2
- 5: C1-C2-C3-N4 131°; C2-C3-N4-C5 -175°; C3-N4-C5-C6 13°; C5-C6-C7-C8 35°; C2-C3-O10-C11 105° | 8.1

C=C[C@@H](N/C=C\[C@@H]1CO1)OC(C)=O:

- 1: C1-C2-C3-N4 16°; C2-C3-N4-C5 -164°; C3-N4-C5-C6 -159°; C5-C6-C7-C8 70°; C2-C3-O10-C11 145°; hydrogen bond N4-H···O9 2.03 Å | 0.0
- 2: C1-C2-C3-N4 123°; C2-C3-N4-C5 -167°; C3-N4-C5-C6 -159°; C5-C6-C7-C8 77°; C2-C3-O10-C11 143°; hydrogen bond N4-H···O9 2.03 Å | 3.9
- 3: C1-C2-C3-N4 136°; C2-C3-N4-C5 -168°; C3-N4-C5-C6 -156°; C5-C6-C7-C8 72°; C2-C3-O10-C11 88°; hydrogen bond N4-H···O9 2.03 Å | 3.9
- 4: C1-C2-C3-N4 136°; C2-C3-N4-C5 -170°; C3-N4-C5-C6 -154°; C5-C6-C7-C8 67°; C2-C3-O10-C11 87°; hydrogen bond N4-H···O9 2.03 Å | 3.9
- 5: C1-C2-C3-N4 132°; C2-C3-N4-C5 -171°; C3-N4-C5-C6 -154°; C5-C6-C7-C8 62°; C2-C3-O10-C11 -68°; hydrogen bond N4-H···O9 2.05 Å | 4.3

C=C[C@@H](N/C=C\[C@H]1CO1)OC(C)=O:

- 1: C1-C2-C3-N4 -124°; C2-C3-N4-C5 -166°; C3-N4-C5-C6 -158°; C5-C6-C7-C8 -55°; C2-C3-O10-C11 144°; hydrogen bond N4-H···O9 2.05 Å | 0.0
- 2: C1-C2-C3-N4 -124°; C2-C3-N4-C5 -166°; C3-N4-C5-C6 -156°; C5-C6-C7-C8 -58°; C2-C3-O10-C11 144°; hydrogen bond N4-H···O9 2.04 Å | 0.0
- 3: C1-C2-C3-N4 14°; C2-C3-N4-C5 -167°; C3-N4-C5-C6 -157°; C5-C6-C7-C8 -59°; C2-C3-O10-C11 83°; hydrogen bond N4-H···O9 2.04 Å | 2.1
- 4: C1-C2-C3-N4 124°; C2-C3-N4-C5 -168°; C3-N4-C5-C6 -158°; C5-C6-C7-C8 -56°; C2-C3-O10-C11 144°; hydrogen bond N4-H···O9 2.04 Å | 2.1
- 5: C1-C2-C3-N4 121°; C2-C3-N4-C5 -174°; C3-N4-C5-C6 -147°; C5-C6-C7-C8 60°; C2-C3-O10-C11 142° | 15.0

C=C[C@@H](N/C=C/[C@@H]1CO1)S(C)(=O)=O:

- 1: C1-C2-C3-N4 159°; C2-C3-N4-C5 -73°; C3-N4-C5-C6 12°; C5-C6-C7-C8 73°; C2-C3-S10-C11 -48°; hydrogen bond N4-H···O13 2.22 Å | 0.0
- 2: C1-C2-C3-N4 1°; C2-C3-N4-C5 -78°; C3-N4-C5-C6 153°; C5-C6-C7-C8 72°; C2-C3-S10-C11 168° | 0.3
- 3: C1-C2-C3-N4 139°; C2-C3-N4-C5 -154°; C3-N4-C5-C6 -151°; C5-C6-C7-C8 64°; C2-C3-S10-C11 176° | 1.9
- 4: C1-C2-C3-N4 145°; C2-C3-N4-C5 -59°; C3-N4-C5-C6 -144°; C5-C6-C7-C8 69°; C2-C3-S10-C11 -51° | 2.4
- 5: C1-C2-C3-N4 130°; C2-C3-N4-C5 -153°; C3-N4-C5-C6 8°; C5-C6-C7-C8 74°; C2-C3-S10-C11 57° | 8.3